Electron affinities of radicals, computed (gas phase, 298.15 K, from a machine-learned potential, ±0.4 kcal/mol)

radical       anion          electron affinity (kcal/mol)
CP[CH]C#N     CP[CH-]C#N     47.2
CP[CH]C(=O)O  CP[CH-]C(=O)O  49.8
CPCC([O])=O   CPCC(=O)[O-]   81.3
CPCCC[O]      CPCCC[O-]      49.0
CPC[NH]       CPC[NH-]       24.3